Calculated conformers (isolated molecules, atoms numbered as in the SMILES, hydrogens last, ±0.1 kcal/mol)

**Cc1ccc(C[C@H](CN)S(C)(=O)=O)cc1**

conformer: shape | energy above the lowest (kcal/mol)
1: C4-C5-C6-C7 -66°; C5-C6-C7-C8 -59°; C6-C7-C8-N9 -53°; C7-C8-N9-H26 -159°; C6-C7-S10-C11 56° | 0.00
2: C4-C5-C6-C7 95°; C5-C6-C7-C8 -64°; C6-C7-C8-N9 -50°; C7-C8-N9-H26 178°; C6-C7-S10-C11 -169°; hydrogen bond N9-H···O12 2.21 Å | 0.03
3: C4-C5-C6-C7 -80°; C5-C6-C7-C8 -63°; C6-C7-C8-N9 -49°; C7-C8-N9-H26 177°; C6-C7-S10-C11 -59° | 0.07
4: C4-C5-C6-C7 -109°; C5-C6-C7-C8 -176°; C6-C7-C8-N9 159°; C7-C8-N9-H26 -61°; C6-C7-S10-C11 -82°; hydrogen bond N9-H···O12 2.20 Å | 0.12
5: C4-C5-C6-C7 -80°; C5-C6-C7-C8 61°; C6-C7-C8-N9 61°; C7-C8-N9-H26 -175°; C6-C7-S10-C11 83° | 0.63

**CO[C@]1(C(=O)O)C[C@H](N[C@@H]2C[C@H](C)[C@H](O)[C@@H](N)C2)CO1**

1: C1-O2-C3-C4 -55°; O2-C3-C4-O5 -55°; C3-C4-O6-H24 -1°; C7-C8-N9-C10 156°; C8-N9-C10-C11 -160°; N9 on C10 equatorial; C13 on C12 equatorial; O15 on C14 axial; N17 on C16 axial; hydrogen bond O6-H···O20 1.87 Å | 0.00
2: C1-O2-C3-C4 -65°; O2-C3-C4-O5 153°; C3-C4-O6-H24 -175°; C7-C8-N9-C10 64°; C8-N9-C10-C11 -168°; N9 on C10 equatorial; C13 on C12 equatorial; O15 on C14 axial; N17 on C16 axial | 1.18
3: C1-O2-C3-C4 -165°; O2-C3-C4-O5 -163°; C3-C4-O6-H24 -6°; C7-C8-N9-C10 61°; C8-N9-C10-C11 -180°; N9 on C10 equatorial; C13 on C12 equatorial; O15 on C14 axial; N17 on C16 axial; hydrogen bond O6-H···O2 1.90 Å | 1.66
4: C1-O2-C3-C4 -61°; O2-C3-C4-O5 138°; C3-C4-O6-H24 -177°; C7-C8-N9-C10 -175°; C8-N9-C10-C11 -69°; N9 on C10 equatorial; C13 on C12 equatorial; O15 on C14 axial; N17 on C16 axial | 2.06
5: C1-O2-C3-C4 -62°; O2-C3-C4-O5 141°; C3-C4-O6-H24 -176°; C7-C8-N9-C10 175°; C8-N9-C10-C11 -156°; N9 on C10 equatorial; C13 on C12 equatorial; O15 on C14 axial; N17 on C16 axial | 2.44

**CO[C@]1(C(=O)O)C[C@H](N[C@@H]2C[C@H](N)[C@@H](O)[C@H](C)C2)CO1**

1: C1-O2-C3-C4 -54°; O2-C3-C4-O5 -56°; C3-C4-O6-H24 0°; C7-C8-N9-C10 145°; C8-N9-C10-C11 -171°; N9 on C10 equatorial; N13 on C12 equatorial; O15 on C14 equatorial; C17 on C16 equatorial; hydrogen bond O6-H···O20 1.86 Å | 0.00
2: C1-O2-C3-C4 65°; O2-C3-C4-O5 -85°; C3-C4-O6-H24 8°; C7-C8-N9-C10 149°; C8-N9-C10-C11 -172°; N9 on C10 equatorial; N13 on C12 equatorial; O15 on C14 equatorial; C17 on C16 equatorial; hydrogen bond O6-H···O20 1.94 Å; hydrogen bond O15-H···N13 2.20 Å | 0.16
3: C1-O2-C3-C4 -68°; O2-C3-C4-O5 -10°; C3-C4-O6-H24 178°; C7-C8-N9-C10 88°; C8-N9-C10-C11 -58°; N9 on C10 equatorial; N13 on C12 equatorial; O15 on C14 equatorial; C17 on C16 equatorial | 0.21
4: C1-O2-C3-C4 66°; O2-C3-C4-O5 -87°; C3-C4-O6-H24 8°; C7-C8-N9-C10 58°; C8-N9-C10-C11 -175°; N9 on C10 equatorial; N13 on C12 equatorial; O15 on C14 equatorial; C17 on C16 equatorial; hydrogen bond O6-H···O20 1.94 Å | 1.98
5: C1-O2-C3-C4 -175°; O2-C3-C4-O5 -84°; C3-C4-O6-H24 6°; C7-C8-N9-C10 150°; C8-N9-C10-C11 -170°; N9 on C10 equatorial; N13 on C12 equatorial; O15 on C14 equatorial; C17 on C16 equatorial; hydrogen bond O6-H···O20 1.95 Å | 2.17

**CC(=O)COc1cccc(C(C)C)c1**

1: C1-C2-C4-O5 -26°; C2-C4-O5-C6 -73°; C4-O5-C6-C7 -178°; C9-C10-C11-C12 119° | 0.00
2: C1-C2-C4-O5 26°; C2-C4-O5-C6 73°; C4-O5-C6-C7 -1°; C9-C10-C11-C12 -60° | 0.42
3: C1-C2-C4-O5 -23°; C2-C4-O5-C6 -74°; C4-O5-C6-C7 2°; C9-C10-C11-C12 119° | 0.43
4: C1-C2-C4-O5 25°; C2-C4-O5-C6 73°; C4-O5-C6-C7 -180°; C9-C10-C11-C12 60° | 0.44
5: C1-C2-C4-O5 7°; C2-C4-O5-C6 -178°; C4-O5-C6-C7 0°; C9-C10-C11-C12 -116° | 1.05

**OB(O)CCl**

1: H6-O1-B2-O3 -180°; O1-B2-O3-H7 0°; O1-B2-C4-Cl5 0° | 0.00
2: H6-O1-B2-O3 -180°; O1-B2-O3-H7 -180°; O1-B2-C4-Cl5 0° | 2.77
3: H6-O1-B2-O3 0°; O1-B2-O3-H7 180°; O1-B2-C4-Cl5 0° | 4.53

**C=C[C@H](S/C=C\C1CCC1)[S@](C)=O**

1: C1-C2-C3-S4 -7°; C2-C3-S4-C5 154°; C3-S4-C5-C6 -64°; C5-C6-C7-C8 -141°; C2-C3-S11-C12 56° | 0.00
2: C1-C2-C3-S4 -8°; C2-C3-S4-C5 159°; C3-S4-C5-C6 143°; C5-C6-C7-C8 -144°; C2-C3-S11-C12 57° | 0.32
3: C1-C2-C3-S4 -155°; C2-C3-S4-C5 169°; C3-S4-C5-C6 170°; C5-C6-C7-C8 179°; C2-C3-S11-C12 50° | 0.43
4: C1-C2-C3-S4 59°; C2-C3-S4-C5 164°; C3-S4-C5-C6 -148°; C5-C6-C7-C8 -116°; C2-C3-S11-C12 -66° | 0.56
5: C1-C2-C3-S4 -6°; C2-C3-S4-C5 165°; C3-S4-C5-C6 168°; C5-C6-C7-C8 -177°; C2-C3-S11-C12 57° | 0.86